Effects of one substituent (computed, isolated molecules, 298.15 K, ±0.5 kcal/mol)

**Bond dissociation enthalpy**

substituent: molecule, product, bond dissociation enthalpy (kcal/mol)
- H: CC(=O)OC(C)CN(C)C, [CH2]C(CN(C)C)OC(C)=O + [H], 102.9
- formyl: CC(CN(C)C)OC(=O)CC=O, [CH2]C(CN(C)C)OC(=O)CC=O + [H], 102.4
- 4-methylphenyl: Cc1ccc(CC(=O)OC(C)CN(C)C)cc1, [CH2]C(CN(C)C)OC(=O)Cc1ccc(C)cc1 + [H], 102.8
- fluoromethyl: CC(CN(C)C)OC(=O)CCF, [CH2]C(CN(C)C)OC(=O)CCF + [H], 101.9
- dihydroxyboryl: CC(CN(C)C)OC(=O)CB(O)O, [CH2]C(CN(C)C)OC(=O)CB(O)O + [H], 100.6
- 4-chlorophenyl: CC(CN(C)C)OC(=O)Cc1ccc(Cl)cc1, [CH2]C(CN(C)C)OC(=O)Cc1ccc(Cl)cc1 + [H], 102.9
- methylsulfonyl: CC(CN(C)C)OC(=O)CS(C)(=O)=O, [CH2]C(CN(C)C)OC(=O)CS(C)(=O)=O + [H], 103.1

- phenyl: C=CCC(Cl)CCc1ccccc1, C=CCC(Cl)[CH]Cc1ccccc1 + [H], 99.3
- 4-aminophenyl: C=CCC(Cl)CCc1ccc(N)cc1, C=CCC(Cl)[CH]Cc1ccc(N)cc1 + [H], 98.3
- methyl: C=CCC(Cl)CCC, C=CCC(Cl)[CH]CC + [H], 98.7
- acetyl: C=CCC(Cl)CCC(C)=O, C=CCC(Cl)[CH]CC(C)=O + [H], 99.6
- trifluoromethyl: C=CCC(Cl)CCC(F)(F)F, C=CCC(Cl)[CH]CC(F)(F)F + [H], 99.4
- benzyl: C=CCC(Cl)CCCc1ccccc1, C=CCC(Cl)[CH]CCc1ccccc1 + [H], 98.5
- H: C=CCC(Cl)CC, C=CCC(Cl)[CH]C + [H], 97.8

**Deprotonation enthalpy**

substituent: molecule, product, deprotonation enthalpy (kcal/mol)
- vinyl: C=CCOC(=O)C(N)OC(C)=O, C=CCOC(=O)[C-](N)OC(C)=O, 367.7
- aminomethyl: CC(=O)OC(N)C(=O)OCCN, CC(=O)O[C-](N)C(=O)OCCN, 369.4
- isopropyl: CC(=O)OC(N)C(=O)OCC(C)C, CC(=O)O[C-](N)C(=O)OCC(C)C, 368.7
- hydroxy: CC(=O)OC(N)C(=O)OCO, CC(=O)O[C-](N)C(=O)OCO, 358.4
- phenyl: CC(=O)OC(N)C(=O)OCc1ccccc1, CC(=O)O[C-](N)C(=O)OCc1ccccc1, 363.5
- benzyl: CC(=O)OC(N)C(=O)OCCc1ccccc1, CC(=O)O[C-](N)C(=O)OCCc1ccccc1, 368.6
- cyclopropyl: CC(=O)OC(N)C(=O)OCC1CC1, CC(=O)O[C-](N)C(=O)OCC1CC1, 370.3
- fluoro: CC(=O)OC(N)C(=O)OCF, CC(=O)O[C-](N)C(=O)OCF, 359.4
- nitro: CC(=O)OC(N)C(=O)OC[N+](=O)[O-], CC(=O)O[C-](N)C(=O)OC[N+](=O)[O-], 353.9
- ethynyl: C#CCOC(=O)C(N)OC(C)=O, C#CCOC(=O)[C-](N)OC(C)=O, 365.1
- ethyl: CCCOC(=O)C(N)OC(C)=O, CCCOC(=O)[C-](N)OC(C)=O, 370.2
- cyano: CC(=O)OC(N)C(=O)OCC#N, CC(=O)O[C-](N)C(=O)OCC#N, 357.1
- acetyl: CC(=O)COC(=O)C(N)OC(C)=O, CC(=O)COC(=O)[C-](N)OC(C)=O, 359.5
- acetamido: CC(=O)NCOC(=O)C(N)OC(C)=O, CC(=O)NCOC(=O)[C-](N)OC(C)=O, 360.8
- formyl: CC(=O)OC(N)C(=O)OCC=O, CC(=O)O[C-](N)C(=O)OCC=O, 360.1
- bromo: CC(=O)OC(N)C(=O)OCBr, CC(=O)O[C-](N)C(=O)OCBr, 354.2
- dimethylamino: CC(=O)OC(N)C(=O)OCN(C)C, CC(=O)O[C-](N)C(=O)OCN(C)C, 368.8
- acetoxy: CC(=O)OCOC(=O)C(N)OC(C)=O, CC(=O)OCOC(=O)[C-](N)OC(C)=O, 362.6
- methylthio: CSCOC(=O)C(N)OC(C)=O, CSCOC(=O)[C-](N)OC(C)=O, 363.1
- tert-butyl: CC(=O)OC(N)C(=O)OCC(C)(C)C, CC(=O)O[C-](N)C(=O)OCC(C)(C)C, 367.0
- carboxy: CC(=O)OC(N)C(=O)OCC(=O)O, CC(=O)O[C-](N)C(=O)OCC(=O)O, 347.0
- hydroxymethyl: CC(=O)OC(N)C(=O)OCCO, CC(=O)O[C-](N)C(=O)OCCO, 358.5
- H: COC(=O)C(N)OC(C)=O, COC(=O)[C-](N)OC(C)=O, 367.7
- methoxy: COCOC(=O)C(N)OC(C)=O, COCOC(=O)[C-](N)OC(C)=O, 362.0
- chloro: CC(=O)OC(N)C(=O)OCCl, CC(=O)O[C-](N)C(=O)OCCl, 356.3
- methylsulfonyl: CC(=O)OC(N)C(=O)OCS(C)(=O)=O, CC(=O)O[C-](N)C(=O)OCS(C)(=O)=O, 352.6
- trifluoromethyl: CC(=O)OC(N)C(=O)OCC(F)(F)F, CC(=O)O[C-](N)C(=O)OCC(F)(F)F, 360.4
- methyl: CCOC(=O)C(N)OC(C)=O, CCOC(=O)[C-](N)OC(C)=O, 370.2
- carbamoyl: CC(=O)OC(N)C(=O)OCC(N)=O, CC(=O)O[C-](N)C(=O)OCC(N)=O, 356.5
- methoxycarbonyl: COC(=O)COC(=O)C(N)OC(C)=O, COC(=O)COC(=O)[C-](N)OC(C)=O, 364.3
- amino: CC(=O)OC(N)C(=O)OCN, CC(=O)O[C-](N)C(=O)OCN, 365.5
- mercapto: CC(=O)OC(N)C(=O)OCS, CC(=O)O[C-](N)C(=O)OCS, 361.9